Enthalpies of isomers (calculated, isolated molecules, 298.15 K, ±0.3 kcal/mol)

C9H6F2N4O4S

isomer,enthalpy above the lowest of these (kcal/mol)
N#C[C@@H]1S[C@@H](C#N)[C@]2(C(=O)O)N[C@@H]2[C@@H]1C(F)(F)[N+](=O)[O-],0.0
N#C[C@@H]1S[C@@H](C#N)[C@]2(C(=O)O)N[C@@H]2[C@H]1C(F)(F)[N+](=O)[O-],0.3
N#C[C@@H]1S[C@@H](C#N)[C@@]2(C(=O)O)N[C@@H]2[C@H]1C(F)(F)[N+](=O)[O-],25.0
N#C[C@@H]1S[C@H](C#N)[C@@H](C(F)(F)[N+](=O)[O-])[C@@H]2N[C@@]12C(=O)O,26.3

C3H6O5S

isomer,enthalpy above the lowest of these (kcal/mol)
CS(=O)(=O)OCC(=O)O,0.0
COC(=O)CS(=O)(=O)O,0.1
O=S(=O)(O)OC[C@@H]1CO1,33.8

C9H15NO3

isomer,enthalpy above the lowest of these (kcal/mol)
CC(=O)O[C@@H]1CCC(=O)[C@@H](CN)C1,0.0
CC(=O)O[C@@H]1CCC(=O)[C@H](CN)C1,0.4